Distorted molecules: computed forces (hartree/bohr, ±0.00018) and positions (bohr); atoms in the order of the SMILES, hydrogens last

O=C(O)[C@H](Cc1ccco1)c1ccc(F)cc1:

Energy above the relaxed shape: 0.0270 hartree

atom Fx Fy Fz x y z
O1 0.0042 0.0191 0.0064 -5.363 -3.617 -1.555
C2 -0.0244 -0.0262 0.0023 -5.078 -1.494 -0.707
O3 0.0214 0.0049 -0.0064 -6.979 -0.301 0.556
C4 0.0040 0.0010 -0.0312 -2.711 -0.008 -0.779
C5 -0.0165 -0.0059 0.0273 -1.200 -0.716 -3.265
C6 0.0581 0.0159 -0.0084 1.065 0.778 -3.461
C7 0.0077 -0.0054 0.0098 3.585 0.188 -3.548
C8 -0.0655 0.0335 -0.0080 5.025 2.481 -3.683
C9 0.0116 -0.1410 0.0150 3.224 4.453 -3.843
O10 -0.0084 0.0301 -0.0014 0.864 3.313 -3.681
C11 0.0205 -0.0197 0.0103 -1.185 -0.453 1.530
C12 -0.0147 -0.0078 -0.0097 -0.046 1.590 2.747
C13 0.0125 -0.0069 0.0326 1.502 1.216 4.777
C14 0.0217 0.0429 -0.0001 1.866 -1.266 5.649
F15 -0.0087 -0.0073 -0.0037 3.451 -1.538 7.635
C16 0.0202 -0.0414 0.0411 0.911 -3.290 4.378
C17 -0.0244 0.0608 -0.0260 -0.571 -2.958 2.353
H18 -0.0126 -0.0084 0.0004 -8.295 -1.520 0.664
H19 0.0018 0.0041 0.0020 -3.251 1.965 -0.908
H20 0.0011 0.0012 -0.0001 -0.747 -2.721 -3.210
H21 -0.0164 0.0007 -0.0108 -2.312 -0.367 -4.907
H22 -0.0032 0.0028 -0.0009 4.382 -1.689 -3.378
H23 0.0278 -0.0016 -0.0010 6.966 2.793 -3.713
H24 -0.0006 0.0745 -0.0051 3.326 6.319 -3.965
H25 -0.0010 0.0076 -0.0049 -0.452 3.474 2.138
H26 -0.0037 -0.0125 -0.0081 2.333 2.812 5.830
H27 0.0004 0.0117 -0.0049 1.274 -5.204 5.111
H28 -0.0131 -0.0267 -0.0167 -1.366 -4.491 1.426

COC[C@H](O)[Si](C)(C)C:

Energy above the relaxed shape: 0.0173 hartree

atom Fx Fy Fz x y z
C1 -0.0276 -0.0530 0.0478 -2.799 -2.070 -6.310
O2 -0.0028 -0.0018 -0.0154 -3.212 -0.961 -3.887
C3 -0.0065 0.0492 -0.0140 -1.048 -1.126 -2.343
C4 0.0168 -0.0150 0.0118 -1.581 0.508 -0.087
O5 0.0174 0.0306 0.0109 -2.192 2.957 -0.796
Si6 0.0059 -0.0006 -0.0204 1.097 0.644 2.341
C7 -0.0138 -0.0084 -0.0209 3.951 2.035 0.756
C8 -0.0180 -0.0182 -0.0436 1.817 -2.629 3.480
C9 0.0076 -0.0107 0.0298 0.073 2.690 4.934
H10 -0.0072 0.0297 -0.0108 -2.373 -4.190 -5.979
H11 0.0327 0.0217 -0.0203 -1.298 -1.288 -7.280
H12 -0.0041 -0.0012 -0.0083 -4.564 -1.862 -7.289
H13 0.0064 -0.0021 -0.0001 0.523 -0.300 -3.398
H14 0.0090 -0.0423 0.0116 -0.661 -2.982 -1.871
H15 -0.0162 -0.0132 0.0099 -3.179 -0.274 0.869
H16 -0.0155 -0.0053 -0.0175 -3.350 2.928 -2.140
H17 0.0157 0.0019 0.0112 5.460 2.245 2.063
H18 -0.0019 0.0012 0.0028 3.534 3.875 -0.073
H19 -0.0017 0.0030 0.0094 4.597 0.847 -0.841
H20 0.0148 -0.0027 0.0192 3.248 -2.587 4.867
H21 -0.0085 0.0193 0.0232 2.507 -3.886 1.846
H22 0.0095 0.0026 0.0023 0.067 -3.526 4.180
H23 -0.0012 0.0014 -0.0020 -1.550 1.860 5.909
H24 -0.0078 0.0009 -0.0112 1.567 2.827 6.415
H25 -0.0030 0.0129 -0.0055 -0.425 4.552 4.341